## Bond lengths and angles, computed (gas phase, atoms numbered as in the SMILES, hydrogens last)

### NC(=O)[C@H](N)C(=O)OCCl

{"bond": "N1-C2", "length_angstrom": 1.347}
{"bond": "C2=O3", "length_angstrom": 1.215}
{"bond": "C2-C4", "length_angstrom": 1.539}
{"bond": "C4-N5", "length_angstrom": 1.451}
{"bond": "C4-C6", "length_angstrom": 1.517}
{"bond": "C6=O7", "length_angstrom": 1.200}
{"bond": "C6-O8", "length_angstrom": 1.347}
{"bond": "O8-C9", "length_angstrom": 1.406}
{"bond": "C9-Cl10", "length_angstrom": 1.777}

{"angle": "N1-C2-O3", "value_degrees": 125.0}
{"angle": "N1-C2-C4", "value_degrees": 113.6}
{"angle": "O3-C2-C4", "value_degrees": 121.4}
{"angle": "C2-C4-N5", "value_degrees": 111.8}
{"angle": "C2-C4-C6", "value_degrees": 107.1}
{"angle": "N5-C4-C6", "value_degrees": 113.1}
{"angle": "C4-C6-O7", "value_degrees": 123.7}
{"angle": "C4-C6-O8", "value_degrees": 111.6}
{"angle": "O7-C6-O8", "value_degrees": 124.6}
{"angle": "C6-O8-C9", "value_degrees": 115.4}
{"angle": "O8-C9-Cl10", "value_degrees": 111.1}

### NC(=O)[C@H](N)C(=O)OCS

{"bond": "N1-C2", "length_angstrom": 1.347}
{"bond": "C2=O3", "length_angstrom": 1.215}
{"bond": "C2-C4", "length_angstrom": 1.538}
{"bond": "C4-N5", "length_angstrom": 1.452}
{"bond": "C4-C6", "length_angstrom": 1.518}
{"bond": "C6=O7", "length_angstrom": 1.206}
{"bond": "C6-O8", "length_angstrom": 1.333}
{"bond": "O8-C9", "length_angstrom": 1.432}
{"bond": "C9-S10", "length_angstrom": 1.797}

{"angle": "N1-C2-O3", "value_degrees": 124.9}
{"angle": "N1-C2-C4", "value_degrees": 113.7}
{"angle": "O3-C2-C4", "value_degrees": 121.4}
{"angle": "C2-C4-N5", "value_degrees": 111.7}
{"angle": "C2-C4-C6", "value_degrees": 107.1}
{"angle": "N5-C4-C6", "value_degrees": 113.1}
{"angle": "C4-C6-O7", "value_degrees": 123.1}
{"angle": "C4-C6-O8", "value_degrees": 112.2}
{"angle": "O7-C6-O8", "value_degrees": 124.7}
{"angle": "C6-O8-C9", "value_degrees": 114.9}
{"angle": "O8-C9-S10", "value_degrees": 114.0}

### NC(=O)COC(=O)[C@H](N)Cl

{"bond": "N1-C2", "length_angstrom": 1.349}
{"bond": "C2=O3", "length_angstrom": 1.214}
{"bond": "C2-C4", "length_angstrom": 1.519}
{"bond": "C4-O5", "length_angstrom": 1.435}
{"bond": "O5-C6", "length_angstrom": 1.338}
{"bond": "C6=O7", "length_angstrom": 1.199}
{"bond": "C6-C8", "length_angstrom": 1.514}
{"bond": "C8-N9", "length_angstrom": 1.391}
{"bond": "C8-Cl10", "length_angstrom": 1.872}

{"angle": "N1-C2-O3", "value_degrees": 124.5}
{"angle": "N1-C2-C4", "value_degrees": 116.6}
{"angle": "O3-C2-C4", "value_degrees": 118.8}
{"angle": "C2-C4-O5", "value_degrees": 113.5}
{"angle": "C4-O5-C6", "value_degrees": 115.8}
{"angle": "O5-C6-O7", "value_degrees": 125.9}
{"angle": "O5-C6-C8", "value_degrees": 110.6}
{"angle": "O7-C6-C8", "value_degrees": 123.5}
{"angle": "C6-C8-N9", "value_degrees": 110.4}
{"angle": "C6-C8-Cl10", "value_degrees": 102.8}
{"angle": "N9-C8-Cl10", "value_degrees": 115.1}

### NC(=O)COC(=O)[C@H](N)c1ccccc1

{"bond": "N1-C2", "length_angstrom": 1.350}
{"bond": "C2=O3", "length_angstrom": 1.215}
{"bond": "C2-C4", "length_angstrom": 1.519}
{"bond": "C4-O5", "length_angstrom": 1.432}
{"bond": "O5-C6", "length_angstrom": 1.347}
{"bond": "C6=O7", "length_angstrom": 1.201}
{"bond": "C6-C8", "length_angstrom": 1.517}
{"bond": "C8-N9", "length_angstrom": 1.448}
{"bond": "C8-C10", "length_angstrom": 1.523}
{"bond": "C10:C11", "length_angstrom": 1.393}
{"bond": "C11:C12", "length_angstrom": 1.392}
{"bond": "C12:C13", "length_angstrom": 1.390}
{"bond": "C13:C14", "length_angstrom": 1.392}
{"bond": "C14:C15", "length_angstrom": 1.390}
{"bond": "C15:C10", "length_angstrom": 1.395}

{"angle": "N1-C2-O3", "value_degrees": 124.3}
{"angle": "N1-C2-C4", "value_degrees": 116.4}
{"angle": "O3-C2-C4", "value_degrees": 119.3}
{"angle": "C2-C4-O5", "value_degrees": 113.1}
{"angle": "C4-O5-C6", "value_degrees": 116.1}
{"angle": "O5-C6-O7", "value_degrees": 124.8}
{"angle": "O5-C6-C8", "value_degrees": 110.4}
{"angle": "O7-C6-C8", "value_degrees": 124.7}
{"angle": "C6-C8-N9", "value_degrees": 108.4}
{"angle": "C6-C8-C10", "value_degrees": 105.8}
{"angle": "N9-C8-C10", "value_degrees": 116.6}
{"angle": "C8-C10-C11", "value_degrees": 120.3}
{"angle": "C8-C10-C15", "value_degrees": 120.4}
{"angle": "C11-C10-C15", "value_degrees": 119.2}

### N[C@H](Br)C(=O)OCC(F)(F)F

{"bond": "N1-C2", "length_angstrom": 1.393}
{"bond": "C2-Br3", "length_angstrom": 2.029}
{"bond": "C2-C4", "length_angstrom": 1.507}
{"bond": "C4=O5", "length_angstrom": 1.200}
{"bond": "C4-O6", "length_angstrom": 1.339}
{"bond": "O6-C7", "length_angstrom": 1.421}
{"bond": "C7-C8", "length_angstrom": 1.508}
{"bond": "C8-F9", "length_angstrom": 1.332}
{"bond": "C8-F10", "length_angstrom": 1.336}
{"bond": "C8-F11", "length_angstrom": 1.330}

{"angle": "N1-C2-Br3", "value_degrees": 115.3}
{"angle": "N1-C2-C4", "value_degrees": 110.4}
{"angle": "Br3-C2-C4", "value_degrees": 102.9}
{"angle": "C2-C4-O5", "value_degrees": 124.1}
{"angle": "C2-C4-O6", "value_degrees": 111.3}
{"angle": "O5-C4-O6", "value_degrees": 124.6}
{"angle": "C4-O6-C7", "value_degrees": 114.0}
{"angle": "O6-C7-C8", "value_degrees": 106.7}
{"angle": "C7-C8-F9", "value_degrees": 111.8}
{"angle": "C7-C8-F10", "value_degrees": 109.0}
{"angle": "C7-C8-F11", "value_degrees": 112.0}
{"angle": "F9-C8-F10", "value_degrees": 108.0}
{"angle": "F9-C8-F11", "value_degrees": 107.9}
{"angle": "F10-C8-F11", "value_degrees": 108.0}